Relaxed molecules: computed positions (Å); atoms in the order of the SMILES, hydrogens last

## N#CCCOC(=S)CC(F)(F)F

18
N#CCCOC(=S)CC(F)(F)F
N 0.796 -3.697 -0.777
C 0.217 -3.099 0.023
C -0.532 -2.330 1.019
C -1.221 -1.130 0.403
O -0.184 -0.273 -0.077
C -0.541 0.861 -0.680
S -2.062 1.361 -0.946
C 0.691 1.631 -1.078
C 1.289 2.403 0.078
F 2.354 3.094 -0.338
F 1.692 1.603 1.068
F 0.422 3.273 0.598
H 0.152 -2.007 1.803
H -1.281 -2.980 1.472
H -1.814 -0.596 1.145
H -1.870 -1.408 -0.425
H 0.437 2.349 -1.851
H 1.456 0.945 -1.437

## C/C=C\C=C\c1ccc(C(F)(F)F)cc1

26
C/C=C\C=C\c1ccc(C(F)(F)F)cc1
C 1.440 3.514 -2.786
C 2.591 2.797 -2.159
C 2.530 1.763 -1.302
C 1.325 1.126 -0.815
C 1.352 0.073 0.024
C 0.193 -0.646 0.551
C -1.125 -0.215 0.365
C -2.191 -0.939 0.875
C -1.957 -2.111 1.586
C -3.094 -2.882 2.183
F -3.208 -2.657 3.501
F -4.268 -2.562 1.631
F -2.930 -4.204 2.035
C -0.655 -2.555 1.789
C 0.406 -1.823 1.277
H 0.476 3.136 -2.457
H 1.483 3.428 -3.873
H 1.483 4.578 -2.552
H 3.576 3.157 -2.434
H 3.464 1.351 -0.935
H 0.373 1.510 -1.157
H 2.319 -0.307 0.336
H -1.325 0.698 -0.179
H -3.203 -0.595 0.721
H -0.475 -3.466 2.340
H 1.419 -2.170 1.434